Conformers, calculated (gas phase, atoms numbered as in the SMILES, hydrogens last, ±0.1 kcal/mol):

O=[N+]([O-])/C=C(\c1ccc(Cl)cc1)C1CC1:

conformer: shape | ΔE (kcal/mol)
- 1: O1-N2-C4-C5 177°; C4-C5-C6-C7 92°; C4-C5-C13-C14 -147° | 0.00
- 2: O1-N2-C4-C5 -35°; C4-C5-C6-C7 -48°; C4-C5-C13-C14 -16° | 1.11
- 3: O1-N2-C4-C5 -29°; C4-C5-C6-C7 -58°; C4-C5-C13-C14 47° | 2.38

O=[N+]([O-])/C=C(/c1ccco1)C1CC1:

- 1: O1-N2-C4-C5 -36°; C4-C5-C6-C7 -178°; C4-C5-C11-C12 -123° | 0.00
- 2: O1-N2-C4-C5 160°; C4-C5-C6-C7 35°; C4-C5-C11-C12 -151° | 2.30

O=[N+]([O-])c1ccc(/C(=C/Br)C2CC2)cc1:

- 1: O1-N2-C4-C5 178°; C6-C7-C8-C9 141°; C7-C8-C11-C12 -40° | 0.00
- 2: O1-N2-C4-C5 -1°; C6-C7-C8-C9 37°; C7-C8-C11-C12 113° | 0.02
- 3: O1-N2-C4-C5 0°; C6-C7-C8-C9 -91°; C7-C8-C11-C12 143° | 4.03

O=[N+]([O-])c1ccc(/C(=C/[C@H]2CO2)C2CC2)cc1:

- 1: O1-N2-C4-C5 1°; C6-C7-C8-C9 148°; C8-C9-C10-C11 152°; C7-C8-C13-C14 -52° | 0.00
- 2: O1-N2-C4-C5 179°; C6-C7-C8-C9 34°; C8-C9-C10-C11 -109°; C7-C8-C13-C14 121° | 2.65